# Calculated geometry and vibrations (gas phase, Å, at the energy minimum)

## CC(=O)[C@H]1C[C@@H]2SCC[C@H](C(C)C)C[C@H]2N1CO, C14H25NO2S

43
CC(=O)[C@H]1C[C@@H]2SCC[C@H](C(C)C)C[C@H]2N1CO C14H25NO2S
C 0.2886 -3.0390 -0.0755
C -2.7439 -0.2101 -1.7974
H 2.9638 0.2764 -1.1900
C 2.6570 2.0762 2.6496
H 0.8019 -3.8005 0.5100
C -2.8598 -2.6651 -1.4352
H -3.7897 -2.5627 -0.8711
H -1.7341 0.8933 0.3767
H 3.4002 2.4550 3.3440
S 1.5484 -1.9441 -0.7984
H 1.6727 2.4715 2.8959
N 0.8173 1.7637 0.4005
H -0.3577 -2.1004 1.7448
O 0.0510 3.2218 -1.3622
H -3.6308 -0.0012 -1.1945
C 3.0272 2.4870 1.2484
H 0.1845 0.4959 -1.1972
C 2.2492 1.8603 0.1005
H 1.4757 -0.7032 1.2628
H -2.1274 0.6884 -1.8069
H -0.1569 -3.5379 -0.9356
H -0.8150 0.1457 1.6572
H -3.1202 -2.8027 -2.4844
C 0.0773 2.9368 0.0322
C 0.3103 0.4821 -0.1034
H 2.4419 2.4684 -0.7856
H -2.3638 -3.5728 -1.0946
C 2.7034 0.4054 -0.1394
C -0.7977 -2.4154 0.7963
C -0.9955 0.1156 0.5788
H 3.5745 0.1252 0.4504
H 0.5553 3.8015 0.4891
H -3.0715 -0.3936 -2.8203
H -0.9382 2.8536 0.4193
O 3.9321 3.2604 1.0223
H -2.5667 -1.2560 0.7802
H -1.0747 -1.5430 -1.8316
C -1.9935 -1.4209 -1.2509
H -1.4769 -3.2337 1.0472
C 1.4793 -0.4501 0.2013
H -0.5631 2.6196 -1.7867
H 2.5835 0.9909 2.7244
C -1.6181 -1.2423 0.2289

Harmonic vibrations (cm^-1): 18, 37, 45, 74, 94, 105, 106, 117, 132, 171, 191, 211, 230, 242, 243, 256, 294, 300, 318, 332, 353, 379, 397, 416, 430, 464, 506, 520, 545, 586, 612, 642, 675, 712, 758, 780, 803, 844, 890, 914, 923, 932, 941, 956, 971, 973, 986, 996, 1014, 1020, 1036, 1049, 1068, 1087, 1119, 1130, 1138, 1142, 1160, 1186, 1197, 1213, 1216, 1231, 1249, 1269, 1281, 1294, 1305, 1306, 1314, 1339, 1342, 1344, 1355, 1361, 1376, 1385, 1390, 1393, 1396, 1406, 1407, 1419, 1423, 1429, 1466, 1476, 1484, 1492, 1494, 1500, 1500, 1504, 1511, 1512, 1522, 1768, 2951, 2986, 3024, 3026, 3028, 3032, 3038, 3048, 3054, 3055, 3057, 3059, 3065, 3069, 3077, 3096, 3102, 3103, 3110, 3114, 3116, 3118, 3120, 3165, 3840
Zero-point energy: 998.2 kJ/mol
Entropy at 298.15 K (vibrations below 60 cm^-1 counted as 60): 595.1 J/(mol K)
Rotational constants (GHz): 0.625, 0.255, 0.212

## CC[C@H](Cn1nnc(N)n1)/N=N/c1c[nH]c(P(C)C)n1, C10H18N9P

38
CC[C@H](Cn1nnc(N)n1)/N=N/c1c[nH]c(P(C)C)n1 C10H18N9P
N -1.7837 -1.7967 4.5150
N 2.5997 2.7255 -1.1915
H 2.2424 2.5318 -6.0141
C -2.4862 -3.6382 3.7273
N 1.6137 0.9775 -2.1108
N -3.2257 -4.7898 3.6120
C -0.9921 -0.5415 1.4260
C 1.8140 2.1937 -0.2145
C -2.2853 0.2012 1.7399
H -1.1697 -1.3279 0.6893
N 0.2920 0.1818 -0.2849
N -0.0166 0.4153 0.9019
H 0.5601 -1.6712 2.4198
N -2.5834 -2.8062 4.7856
H -3.5204 -5.1566 4.5010
H 3.1951 3.5312 -1.1106
H 1.7408 2.5993 0.7764
C 1.2125 1.1077 -0.8118
H -2.9579 -0.4858 2.2559
C -0.3509 -1.1347 2.6784
H -0.1211 -0.3522 3.3974
H 4.3042 0.7138 -5.3173
H -2.0626 1.0125 2.4363
H 4.7479 0.4152 -3.6344
N -1.6505 -3.1961 2.7945
H 1.2479 1.5959 -4.8685
H 1.3110 3.3696 -4.7698
H -3.8976 1.2324 0.7354
H -2.8091 -5.4835 3.0154
C -2.9586 0.7416 0.4868
P 3.3351 2.3780 -3.8647
C 3.9297 0.6980 -4.2940
H -2.3247 1.4654 -0.0232
H 3.1257 -0.0310 -4.2062
N -1.2447 -2.0520 3.3473
C 1.8856 2.4708 -4.9861
H -3.1727 -0.0641 -0.2151
C 2.4560 1.9692 -2.3242

Harmonic vibrations (cm^-1): 11, 20, 27, 42, 46, 64, 67, 80, 95, 130, 134, 187, 201, 212, 224, 237, 255, 278, 282, 300, 312, 334, 361, 377, 394, 430, 456, 485, 542, 594, 610, 616, 680, 688, 695, 722, 726, 731, 762, 780, 800, 808, 839, 839, 867, 896, 920, 969, 978, 983, 1008, 1022, 1036, 1052, 1100, 1105, 1109, 1125, 1135, 1153, 1197, 1228, 1240, 1296, 1315, 1319, 1330, 1333, 1348, 1372, 1378, 1395, 1405, 1410, 1422, 1430, 1462, 1470, 1474, 1482, 1484, 1486, 1490, 1493, 1507, 1512, 1545, 1574, 1584, 1661, 3035, 3037, 3040, 3044, 3059, 3083, 3087, 3120, 3126, 3128, 3129, 3136, 3137, 3150, 3295, 3583, 3651, 3692
Zero-point energy: 802.1 kJ/mol
Entropy at 298.15 K (vibrations below 60 cm^-1 counted as 60): 641.7 J/(mol K)
Rotational constants (GHz): 0.876, 0.093, 0.092

## N#C[C@H](/C=N/O)Nc1cnc(CO)nc1CC(=O)c1nc[nH]n1, C12H12N8O3

35
N#C[C@H](/C=N/O)Nc1cnc(CO)nc1CC(=O)c1nc[nH]n1 C12H12N8O3
H 0.2658 -2.6352 0.6916
H -0.3973 1.8071 2.5108
O 4.2014 1.2254 -0.6847
C 2.2169 1.2489 0.6967
N 2.0043 0.0412 0.1810
C -2.9892 1.0355 1.5993
H 1.6090 -2.3283 -0.4570
H -1.5741 -1.2878 0.9570
C -2.2797 -0.0090 2.4229
N -1.2233 -0.6961 1.7034
N 1.4676 -1.8286 -2.8771
C -0.0683 0.0030 1.3554
N -4.0274 -1.7963 3.2297
N -2.9183 2.2430 1.9919
O -1.5594 -1.8663 -0.9466
C -3.2468 -1.0163 2.8872
C 1.4813 -1.5670 -4.1644
H -0.0869 -1.0260 -5.5012
N 1.4018 1.8874 1.5312
H 2.3385 -1.5741 -4.8140
C 0.1506 -1.6800 -2.5557
H -3.4498 3.9581 1.5180
C 0.2678 1.2669 1.8510
C -0.3670 -1.8619 -1.1790
N 0.2339 -1.2763 -4.5823
H 3.7369 0.3850 -0.7901
H 3.2545 2.9355 -0.0619
O -3.5850 3.0950 1.1197
C 0.6618 -1.9650 -0.0716
H -1.8655 0.4782 3.3065
H -3.5055 0.7447 0.6880
H 4.1119 2.0570 1.1996
C 3.4978 1.9361 0.3026
N -0.6376 -1.3429 -3.5674
C 0.8797 -0.5910 0.5092

Harmonic vibrations (cm^-1): 14, 25, 29, 37, 47, 57, 74, 83, 115, 134, 150, 161, 183, 196, 220, 227, 239, 263, 327, 358, 387, 398, 421, 426, 450, 468, 474, 491, 510, 528, 584, 601, 603, 609, 638, 652, 690, 709, 718, 745, 774, 839, 866, 877, 934, 938, 947, 975, 980, 999, 1000, 1032, 1043, 1081, 1114, 1117, 1119, 1130, 1178, 1192, 1204, 1253, 1267, 1270, 1292, 1297, 1303, 1309, 1326, 1350, 1355, 1364, 1431, 1445, 1455, 1469, 1476, 1484, 1499, 1517, 1539, 1562, 1618, 1629, 1697, 1745, 2301, 3023, 3067, 3070, 3079, 3136, 3163, 3193, 3274, 3469, 3658, 3724, 3837
Zero-point energy: 677.9 kJ/mol
Entropy at 298.15 K (vibrations below 60 cm^-1 counted as 60): 637.3 J/(mol K)
Rotational constants (GHz): 0.306, 0.182, 0.141

## N#C[C@H](/C=N\O)Nc1cnc(CO)nc1CC(=O)c1nc[nH]n1, C12H12N8O3

35
N#C[C@H](/C=N\O)Nc1cnc(CO)nc1CC(=O)c1nc[nH]n1 C12H12N8O3
H 0.2772 2.5530 -1.3808
H -1.8069 -1.9135 -1.6502
N 2.5850 1.1591 1.4978
H -1.1393 0.6742 2.7583
H 3.8920 0.3019 2.8087
H -2.6118 -0.9809 0.2486
C 2.5987 -2.3917 -2.2866
C -0.7273 -0.1043 -1.1658
C 1.9222 0.6434 3.5412
N 0.8641 1.1754 2.9696
N 2.9535 0.6362 2.6781
N 1.6244 -0.3045 -1.5277
N -4.8634 -0.5921 -1.8958
C -0.8410 -1.4290 -1.5808
H -1.6225 1.5235 -0.3497
C 1.3203 1.4773 1.7185
H 3.3194 -2.3705 -1.4660
H 3.0723 -1.9118 -3.1472
C -3.4994 0.8014 0.9648
N -2.8567 0.9827 2.0533
C -4.0231 -0.3383 -1.1437
N -1.8375 0.6534 -0.8131
C 0.5766 0.4288 -1.1682
O 2.2572 -3.7185 -2.5914
C 0.8541 1.8579 -0.7704
C 1.4021 -1.5699 -1.8879
H 1.2947 -3.7678 -2.5315
H -4.4566 1.2950 0.8850
O -0.5015 2.7564 0.9848
O -1.6660 0.2730 2.0505
H 1.9195 2.0273 -0.9121
N 0.2167 -2.1624 -1.9326
C -2.9565 -0.0318 -0.1739
H 1.9838 0.2555 4.5426
C 0.4756 2.1119 0.6737

Harmonic vibrations (cm^-1): 24, 32, 53, 62, 66, 80, 94, 107, 122, 134, 150, 163, 184, 211, 228, 244, 261, 280, 318, 349, 375, 392, 404, 454, 483, 502, 508, 537, 553, 575, 596, 605, 637, 647, 658, 671, 688, 701, 714, 766, 773, 830, 848, 869, 884, 932, 938, 954, 976, 986, 992, 998, 1043, 1082, 1088, 1118, 1122, 1138, 1172, 1191, 1200, 1253, 1258, 1280, 1296, 1305, 1314, 1324, 1335, 1347, 1353, 1381, 1409, 1417, 1457, 1465, 1478, 1492, 1500, 1513, 1541, 1542, 1618, 1631, 1681, 1758, 2295, 3025, 3027, 3057, 3065, 3139, 3175, 3214, 3275, 3563, 3662, 3682, 3730
Zero-point energy: 679.6 kJ/mol
Entropy at 298.15 K (vibrations below 60 cm^-1 counted as 60): 623.1 J/(mol K)
Rotational constants (GHz): 0.272, 0.265, 0.157

## COC(=O)[C@H]1[C@H](NN)C[C@H]1C(=O)N[C@H]1C[C@]2(N)O[C@@H](CN)C[C@H]2N1, C14H26N6O4

50
COC(=O)[C@H]1[C@H](NN)C[C@H]1C(=O)N[C@H]1C[C@]2(N)O[C@@H](CN)C[C@H]2N1 C14H26N6O4
C 1.1569 -1.3928 0.0050
C -2.4277 1.5496 -1.4775
H 4.5365 -0.5113 4.4723
H -5.9147 1.1788 -3.6811
H 1.0956 0.9388 0.9786
C 0.6072 2.1807 -3.4404
H 5.2607 0.4863 1.8248
H -2.8005 2.5137 -1.1248
C 1.5193 -2.1349 2.1571
H 1.1601 1.2646 -3.2519
H -4.9609 0.8391 -1.0179
O -0.7688 2.0090 -3.0730
H 1.7447 -2.1789 -0.4647
O -0.0806 1.5898 -0.9786
H 1.6300 0.6903 2.5037
H -0.5057 -2.8286 0.0119
H 3.5648 0.6699 3.5904
C -0.9720 1.7031 -1.7883
H -2.8947 0.2790 -3.1848
H 1.8019 -1.0045 3.9848
H -1.0997 -0.2199 1.1966
H -3.5287 2.5718 -3.7737
O -1.8613 -1.4669 -1.5535
C 1.8301 -0.9350 1.2802
H 5.9445 0.9974 3.2134
C -4.1255 0.2468 -1.3881
H 0.5978 2.4125 -4.4986
N 0.0955 -2.3770 2.0126
C -3.4014 0.9923 -2.5259
N -4.1645 1.9914 -3.2406
O 3.2398 -0.8339 1.3873
C -2.8721 0.4296 -0.4948
N -1.2536 -1.0115 0.5874
C -1.9529 -0.7732 -0.5513
C 2.2904 -1.7934 3.4082
H 0.9467 -0.6098 -0.7188
C 4.2766 -0.1589 3.4718
H 2.4921 -2.6342 4.0669
C 3.5892 -1.2836 2.7333
H -0.4152 -1.7414 2.6130
H -3.0398 0.7452 0.5318
H -4.6920 0.5592 -4.5654
C -0.1741 -1.9762 0.5968
H 4.2984 -2.1032 2.6079
N 1.1387 0.2620 1.7320
N 5.4969 0.2085 2.7689
N -5.0732 1.4230 -4.1852
H 2.0403 -2.9767 1.6902
H -4.4254 -0.7792 -1.5776
H 1.0500 2.9930 -2.8704

Harmonic vibrations (cm^-1): 21, 28, 34, 51, 57, 71, 83, 87, 102, 123, 140, 157, 164, 172, 184, 191, 217, 246, 268, 280, 304, 312, 318, 319, 347, 349, 373, 394, 403, 440, 453, 490, 499, 516, 521, 568, 587, 608, 640, 664, 685, 726, 736, 770, 777, 812, 815, 841, 849, 857, 861, 876, 880, 925, 928, 942, 953, 966, 974, 983, 1011, 1028, 1041, 1051, 1059, 1066, 1071, 1089, 1098, 1108, 1124, 1129, 1156, 1170, 1178, 1181, 1184, 1191, 1197, 1199, 1212, 1220, 1235, 1247, 1257, 1265, 1268, 1272, 1284, 1298, 1313, 1314, 1322, 1344, 1349, 1357, 1364, 1376, 1397, 1409, 1412, 1425, 1446, 1474, 1477, 1480, 1497, 1498, 1500, 1503, 1507, 1511, 1543, 1655, 1671, 1681, 1734, 1773, 2960, 3017, 3021, 3048, 3058, 3066, 3067, 3068, 3076, 3087, 3107, 3124, 3127, 3151, 3152, 3154, 3185, 3423, 3500, 3508, 3511, 3525, 3561, 3562, 3594, 3598
Zero-point energy: 1132.9 kJ/mol
Entropy at 298.15 K (vibrations below 60 cm^-1 counted as 60): 683.0 J/(mol K)
Rotational constants (GHz): 0.529, 0.114, 0.100

## COC(=O)[C@H]1[C@H](NN)C[C@H]1C(=O)N[C@H]1C[C@@]2(N)O[C@H](CN)C[C@@H]2N1, C14H26N6O4

50
COC(=O)[C@H]1[C@H](NN)C[C@H]1C(=O)N[C@H]1C[C@@]2(N)O[C@H](CN)C[C@@H]2N1 C14H26N6O4
H -0.8546 -0.8208 -4.3489
N -0.4344 -1.3412 0.8004
C -1.3619 -0.2696 -2.4582
C -0.0843 0.3548 -1.9257
H -0.5002 2.8099 -5.1971
C 1.5260 -0.4736 3.2998
O 2.7661 0.5420 1.5876
H -1.2136 2.7257 -2.8135
H -2.2425 2.7197 -4.9461
H -0.6312 -0.4178 1.1542
N 0.6427 -0.7336 -1.2989
H -2.2826 -0.2676 -0.5206
H 0.6994 0.6379 -3.9313
N 1.0168 -0.6034 5.6906
N 0.1475 -0.3110 6.7812
H 3.8906 1.3486 0.1233
C 0.3229 1.2222 -3.0914
O 0.6474 1.2328 1.8531
H 1.0354 2.0091 -2.8524
C 0.3769 -2.1294 1.5649
H -0.3242 0.5780 6.6316
C 0.5691 -1.6845 2.9978
H 1.9132 -0.1961 5.9221
O -2.0717 0.8592 -2.9620
H 2.2020 0.9944 -0.3449
H -1.2101 -0.3852 3.1710
H -1.2097 1.1885 -6.6648
C -0.5356 -0.9611 3.7993
H -1.1138 -1.5768 4.4849
N -1.3028 0.9469 -5.6881
C -1.0709 1.8192 -3.4073
H 1.0070 -1.3335 -2.0304
O 0.9118 -3.1394 1.1413
H 0.9423 -2.5454 3.5431
H -2.1947 0.4801 -5.5860
H 0.3110 1.0033 4.4775
H -0.5639 -1.0280 6.8075
C 2.8525 1.3900 0.4311
C -1.3088 2.1559 -4.8660
H 2.5652 2.4055 0.6897
H -0.3934 1.0326 -1.1209
C 1.5782 0.5303 2.1869
H 2.5313 -0.7514 3.6044
C -0.4635 -1.4988 -0.6321
N -1.0809 -1.2639 -3.4654
C 0.5490 -0.0657 4.4273
C -1.8251 -0.9821 -1.2037
H -0.3174 -2.5549 -0.8312
H -2.5206 -1.8019 -1.3730
H -1.8919 -1.8498 -3.6108

Harmonic vibrations (cm^-1): 17, 23, 39, 57, 64, 74, 90, 102, 117, 125, 134, 147, 173, 183, 201, 210, 236, 254, 272, 279, 290, 298, 317, 321, 334, 367, 374, 384, 414, 429, 465, 483, 514, 526, 546, 583, 600, 614, 656, 670, 707, 715, 729, 776, 794, 812, 820, 835, 856, 866, 879, 883, 893, 918, 928, 931, 959, 970, 979, 980, 991, 1004, 1015, 1028, 1038, 1046, 1068, 1079, 1097, 1108, 1126, 1127, 1137, 1144, 1174, 1180, 1192, 1194, 1200, 1210, 1216, 1222, 1237, 1257, 1260, 1270, 1274, 1291, 1302, 1311, 1319, 1330, 1332, 1338, 1346, 1357, 1371, 1384, 1397, 1410, 1413, 1421, 1425, 1479, 1483, 1484, 1494, 1497, 1501, 1502, 1513, 1516, 1564, 1650, 1682, 1688, 1740, 1759, 2995, 3000, 3012, 3037, 3063, 3066, 3070, 3078, 3081, 3119, 3124, 3125, 3133, 3146, 3148, 3154, 3180, 3426, 3481, 3509, 3512, 3520, 3568, 3580, 3587, 3594
Zero-point energy: 1134.7 kJ/mol
Entropy at 298.15 K (vibrations below 60 cm^-1 counted as 60): 676.0 J/(mol K)
Rotational constants (GHz): 0.535, 0.114, 0.108